Torsional profiles (computed, gas phase, the rest relaxed at each angle, atoms numbered as in the SMILES, hydrogens last, machine-learned potential, ±0.1 kcal/mol)

**O=C=CCCCl**

C3-C4-C5-Cl6 angle (degrees),torsional energy (kcal/mol)
0,6.0
30,3.0
60,0.0
90,1.9
120,4.0
150,1.7
180,0.0
210,1.7
240,4.0
270,1.9
300,0.0
330,3.0

**C=CCC(C)=O**

C2-C3-C4-C5 angle (degrees),torsional energy (kcal/mol)
0,1.1
30,0.7
60,0.3
90,0.0
120,0.4
150,0.2
180,0.1
210,0.2
240,0.4
270,0.0
300,0.3
330,0.7

**CC(C)[C@@H]1CCN1**

C1-C2-C4-C5 angle (degrees),torsional energy (kcal/mol)
0,4.8
30,2.0
60,1.1
90,4.0
120,5.7
150,2.1
180,1.2
210,3.5
240,4.7
270,1.2
300,0.1
330,3.4